Enthalpies of homolysis (computed, gas phase, 298.15 K, machine-learned potential, ±0.5 kcal/mol)

CCc1ccc(O)nn1

| bond | radicals formed | enthalpy of homolysis (kcal/mol) |
| --- | --- | --- |
| C-C | methyl radical ([CH3]) + [CH2]c1ccc(O)nn1 | 79.4 |
| C-H | C[CH]c1ccc(O)nn1 + hydrogen atom ([H]) | 88.2 |
| O-H | CCc1ccc([O])nn1 + hydrogen atom ([H]) | 98.2 |
| C-C | ethyl radical ([CH2]C) + Oc1cc[c]nn1 | 101.2 |
| C-H | [CH2]Cc1ccc(O)nn1 + hydrogen atom ([H]) | 101.6 |
| C-H | CCc1[c]cc(O)nn1 + hydrogen atom ([H]) | 111.4 |
| C-H | CCc1c[c]c(O)nn1 + hydrogen atom ([H]) | 112.7 |
| C-O | CCc1cc[c]nn1 + hydroxyl radical ([OH]) | 115.3 |

N#CCCC1CC1

| bond | radicals formed | enthalpy of homolysis (kcal/mol) |
| --- | --- | --- |
| C-C | [CH2]C#N + [CH2]C1CC1 | 81.0 |
| C-H | N#C[CH]CC1CC1 + hydrogen atom ([H]) | 93.3 |
| C-H | N#CC[CH]C1CC1 + hydrogen atom ([H]) | 98.4 |
| C-C | [CH2]CC#N + [CH]1CC1 | 100.2 |
| C-H | N#CCC[C]1CC1 + hydrogen atom ([H]) | 106.7 |
| C-H | N#CCCC1[CH]C1 + hydrogen atom ([H]) | 109.0 |
| C-C | [C]#N + [CH2]CC1CC1 | 121.6 |

C=CC1NCCC1O

| bond | radicals formed | enthalpy of homolysis (kcal/mol) |
| --- | --- | --- |
| C-H | C=C[C]1NCCC1O + hydrogen atom ([H]) | 75.8 |
| C-H | C=CC1N[CH]CC1O + hydrogen atom ([H]) | 91.0 |
| C-C | vinyl radical ([CH]=C) + OC1[CH]NCC1 | 91.6 |
| N-H | C=CC1[N]CCC1O + hydrogen atom ([H]) | 92.9 |
| C-H | C=CC1NCC[C]1O + hydrogen atom ([H]) | 94.5 |
| C-O | C=CC1[CH]CCN1 + hydroxyl radical ([OH]) | 94.5 |
| C-H | C=CC1NC[CH]C1O + hydrogen atom ([H]) | 98.4 |
| O-H | C=CC1NCCC1[O] + hydrogen atom ([H]) | 104.9 |
| C-H | C=[C]C1NCCC1O + hydrogen atom ([H]) | 107.7 |
| C-H | [CH]=CC1NCCC1O + hydrogen atom ([H]) | 111.1 |

NCN1CCNC1

| bond | radicals formed | enthalpy of homolysis (kcal/mol) |
| --- | --- | --- |
| C-N | [CH2]N + C1CNC[N]1 | 72.1 |
| C-N | amino radical ([NH2]) + [CH2]N1CCNC1 | 80.1 |
| C-H | NCN1[CH]NCC1 + hydrogen atom ([H]) | 89.7 |
| C-H | NCN1[CH]CNC1 + hydrogen atom ([H]) | 91.1 |
| C-H | N[CH]N1CCNC1 + hydrogen atom ([H]) | 91.3 |
| N-H | NCN1CC[N]C1 + hydrogen atom ([H]) | 91.7 |
| C-H | NCN1C[CH]NC1 + hydrogen atom ([H]) | 93.1 |
| N-H | [NH]CN1CCNC1 + hydrogen atom ([H]) | 100.8 |

C#Cc1cscc1CN

| bond | radicals formed | enthalpy of homolysis (kcal/mol) |
| --- | --- | --- |
| C-N | C#Cc1cscc1[CH2] + amino radical ([NH2]) | 74.3 |
| C-H | C#Cc1cscc1[CH]N + hydrogen atom ([H]) | 81.3 |
| C-C | C#Cc1[c]csc1 + [CH2]N | 100.6 |
| N-H | C#Cc1cscc1C[NH] + hydrogen atom ([H]) | 101.0 |
| C-H | C#Cc1cs[c]c1CN + hydrogen atom ([H]) | 117.9 |
| C-H | C#Cc1[c]scc1CN + hydrogen atom ([H]) | 118.5 |
| C-H | [C]#Cc1cscc1CN + hydrogen atom ([H]) | 128.7 |
| C-C | [C]#C + NCc1[c]csc1 | 143.5 |

C=CCCCCCBr

| bond | radicals formed | enthalpy of homolysis (kcal/mol) |
| --- | --- | --- |
| C-Br | [CH2]CCCCC=C + bromine atom ([Br]) | 71.4 |
| C-C | allyl radical ([CH2]C=C) + [CH2]CCCBr | 74.4 |
| C-H | C=C[CH]CCCCBr + hydrogen atom ([H]) | 85.1 |
| C-C | [CH2]CCC=C + [CH2]CBr | 87.3 |
| C-C | [CH2]CC=C + [CH2]CCBr | 89.5 |
| C-C | [CH2]CCCC=C + [CH2]Br | 89.9 |
| C-H | C=CCCC[CH]CBr + hydrogen atom ([H]) | 95.6 |
| C-H | C=CCCCC[CH]Br + hydrogen atom ([H]) | 98.6 |
| C-H | C=CCC[CH]CCBr + hydrogen atom ([H]) | 99.1 |
| C-H | C=CC[CH]CCCBr + hydrogen atom ([H]) | 99.3 |
| C-C | vinyl radical ([CH]=C) + [CH2]CCCCBr | 100.3 |
| C-H | C=[C]CCCCCBr + hydrogen atom ([H]) | 107.6 |
| C-H | [CH]=CCCCCCBr + hydrogen atom ([H]) | 111.1 |

CN(O)C1CCCCO1

| bond | radicals formed | enthalpy of homolysis (kcal/mol) |
| --- | --- | --- |
| N-O | C[N]C1CCCCO1 + hydroxyl radical ([OH]) | 62.8 |
| C-N | C[N]O + [CH]1CCCCO1 | 68.5 |
| C-N | methyl radical ([CH3]) + O[N]C1CCCCO1 | 69.8 |
| O-H | CN([O])C1CCCCO1 + hydrogen atom ([H]) | 75.4 |
| C-H | CN(O)[C]1CCCCO1 + hydrogen atom ([H]) | 95.3 |
| C-H | [CH2]N(O)C1CCCCO1 + hydrogen atom ([H]) | 95.9 |
| C-H | CN(O)C1CCC[CH]O1 + hydrogen atom ([H]) | 96.1 |
| C-H | CN(O)C1C[CH]CCO1 + hydrogen atom ([H]) | 99.0 |
| C-H | CN(O)C1CC[CH]CO1 + hydrogen atom ([H]) | 100.5 |
| C-H | CN(O)C1[CH]CCCO1 + hydrogen atom ([H]) | 100.8 |

C=CC(N)=O

| bond | radicals formed | enthalpy of homolysis (kcal/mol) |
| --- | --- | --- |
| C-N | C=C[C]=O + amino radical ([NH2]) | 98.2 |
| C-C | vinyl radical ([CH]=C) + N[C]=O | 98.5 |
| C-H | C=[C]C(N)=O + hydrogen atom ([H]) | 109.9 |
| C-H | [CH]=CC(N)=O + hydrogen atom ([H]) | 110.9 |
| N-H | C=CC([NH])=O + hydrogen atom ([H]) | 111.5 |